Calculated geometry and vibrations of OC[C@@H](C[C@@H]([C@@H]1CCCN1)[C@H](O)B(O)O)c1ccc(C(F)F)cn1, C15H23BF2N2O4 (gas phase, Å, at the energy minimum):

47
C15H23BF2N2O4
C -1.483 -0.044 -1.083
C -2.290 0.049 -2.374
C 0.732 -1.026 -0.149
C 0.837 -3.714 1.996
H -3.319 1.655 -2.105
N -0.995 2.311 -1.292
H 1.412 -4.401 2.613
O 2.157 1.884 -1.546
B 2.117 1.265 -0.334
H 0.227 -5.261 0.630
H 0.419 0.033 -2.034
H -0.851 -3.668 -0.867
C 0.885 -2.553 -0.081
H 0.816 5.137 1.266
C -1.301 1.313 -0.453
C -0.472 -3.283 0.077
O 2.682 -0.478 1.201
H -1.102 -4.686 1.643
C -0.113 -0.669 -1.390
C -0.205 -4.379 1.107
H -1.216 -2.590 0.473
H -0.450 4.284 -1.476
H 2.147 1.280 -2.287
H 2.751 -0.800 -0.854
C 2.104 -0.320 -0.100
H 0.362 -2.985 2.656
C -1.395 1.504 0.924
H -0.277 -1.565 -1.996
O -3.522 0.721 -2.205
H -2.025 -0.678 -0.378
N 1.726 -3.004 1.065
H 0.200 -0.704 0.753
F -0.597 6.085 0.248
H -1.684 0.536 -3.141
H -2.532 -0.957 -2.716
F -0.861 5.369 2.301
O 2.152 2.068 0.757
H -1.137 2.923 2.521
H 2.256 1.496 1.528
C -0.719 3.766 0.592
H 1.380 -2.868 -1.004
H 2.529 -1.411 1.442
C -0.707 3.504 -0.773
C -1.091 2.747 1.457
H 2.408 -3.664 0.716
H -1.694 0.685 1.563
C -0.262 5.093 1.112

Vibrational wavenumbers, cm⁻¹: 14, 24, 31, 32, 38, 46, 58, 80, 86, 99, 105, 136, 145, 163, 203, 207, 241, 259, 276, 297, 313, 327, 348, 370, 394, 404, 410, 427, 454, 467, 500, 506, 544, 550, 572, 579, 593, 636, 651, 657, 683, 705, 751, 773, 797, 809, 838, 856, 886, 891, 900, 920, 935, 941, 956, 965, 993, 998, 1003, 1018, 1027, 1038, 1046, 1060, 1078, 1085, 1096, 1102, 1109, 1110, 1115, 1127, 1132, 1155, 1181, 1197, 1214, 1226, 1232, 1250, 1264, 1266, 1272, 1278, 1281, 1310, 1319, 1332, 1340, 1347, 1359, 1360, 1372, 1372, 1378, 1394, 1399, 1404, 1409, 1420, 1441, 1458, 1460, 1490, 1493, 1498, 1502, 1505, 1518, 1530, 1621, 1656, 2922, 3012, 3028, 3033, 3037, 3041, 3047, 3049, 3056, 3079, 3096, 3098, 3109, 3115, 3121, 3189, 3194, 3210, 3486, 3529, 3765, 3820, 3905
Zero-point energy: 1025.4 kJ/mol
Entropy at 298.15 K (vibrations below 60 cm^-1 counted as 60): 682.4 J/(mol K)
Rotational constants (GHz): 0.355, 0.147, 0.127